## Geometry and vibrations, calculated (gas phase, Å, at the energy minimum)

### Nc1cc(C=O)no1, C4H4N2O2

12
C4H4N2O2
H -2.556 -0.902 1.185
N -2.359 -0.747 0.213
O 2.676 1.410 0.918
C 0.962 0.331 -0.289
N 0.654 -0.173 -1.461
H -0.095 0.558 1.676
C -1.064 -0.395 -0.058
H -2.727 -1.466 -0.387
H 2.942 0.883 -1.017
C -0.085 0.223 0.656
O -0.652 -0.641 -1.314
C 2.303 0.921 -0.122

Vibrational wavenumbers, cm⁻¹: 122, 170, 200, 254, 372, 393, 494, 566, 647, 686, 712, 769, 791, 947, 1012, 1013, 1023, 1090, 1187, 1380, 1388, 1496, 1536, 1629, 1683, 1761, 2995, 3294, 3584, 3695
Zero-point energy: 2.287 eV
Entropy at 298.15 K (vibrations below 60 cm^-1 counted as 60): 345.5 J/(mol K)
Rotational constants (GHz): 6.171, 1.368, 1.121

### Nc1cc(CO)no1, C4H6N2O2

14
C4H6N2O2
N -0.555 -0.388 -2.800
C -0.377 -0.275 -1.446
C 0.416 0.509 -0.665
H 1.087 1.289 -0.971
H 1.806 0.418 1.899
H 0.463 1.543 2.084
O -1.066 -1.148 -0.702
H -0.392 -0.897 2.710
H -1.430 -0.808 -3.065
O 0.248 -0.260 3.042
H -0.346 0.447 -3.319
C 0.717 0.488 1.946
N -0.720 -0.947 0.646
C 0.149 0.027 0.642

Vibrational wavenumbers, cm⁻¹: 45, 155, 195, 229, 252, 354, 368, 466, 576, 635, 680, 707, 745, 771, 946, 1019, 1035, 1039, 1085, 1105, 1187, 1272, 1298, 1382, 1442, 1515, 1518, 1559, 1635, 1685, 3025, 3055, 3281, 3582, 3692, 3787
Zero-point energy: 2.934 eV
Entropy at 298.15 K (vibrations below 60 cm^-1 counted as 60): 362.1 J/(mol K)
Rotational constants (GHz): 7.221, 1.244, 1.069

### Nc1cc(Cc2ccccc2)no1, C10H10N2O

23
C10H10N2O
C -0.699 1.160 -0.987
H 3.367 -1.265 0.855
C 0.016 -0.001 2.282
C -0.257 1.620 0.364
H -0.924 0.355 2.684
C 2.427 -0.913 1.258
C -1.541 0.060 -1.301
H 0.327 -1.415 3.866
C -1.597 0.094 -2.660
C 0.507 0.548 1.102
H 2.103 0.496 -0.330
N -0.283 1.794 -2.053
C 0.721 -0.999 2.949
H -2.012 -0.633 -0.630
N -2.280 -0.642 -3.597
H -2.486 -1.583 -3.310
C 1.720 0.080 0.593
H 2.480 -2.229 2.956
C 1.929 -1.456 2.439
H -1.132 1.909 0.948
H 0.360 2.509 0.230
H -1.878 -0.595 -4.518
O -0.866 1.104 -3.141

Vibrational wavenumbers, cm⁻¹: 21, 32, 54, 175, 206, 246, 275, 329, 376, 410, 426, 472, 574, 587, 620, 633, 692, 709, 715, 743, 753, 807, 836, 861, 902, 926, 947, 989, 1006, 1012, 1019, 1031, 1050, 1096, 1100, 1171, 1178, 1199, 1204, 1228, 1318, 1341, 1364, 1383, 1479, 1487, 1497, 1533, 1550, 1633, 1636, 1654, 1683, 3054, 3105, 3170, 3173, 3186, 3196, 3207, 3277, 3578, 3687
Zero-point energy: 5.009 eV
Entropy at 298.15 K (vibrations below 60 cm^-1 counted as 60): 434.5 J/(mol K)
Rotational constants (GHz): 1.890, 0.412, 0.402

### Nc1cc(Cl)on1, C3H3ClN2O

10
C3H3ClN2O
Cl -2.220 2.415 0.026
H -1.342 -0.357 1.259
C -0.958 1.297 -0.114
H 0.648 -2.243 0.454
H 1.952 -1.633 -0.391
C 0.491 -0.307 -0.070
C -0.740 0.118 0.508
N 1.214 -1.433 0.265
N 0.946 0.545 -0.956
O 0.009 1.597 -0.979

Vibrational wavenumbers, cm⁻¹: 168, 244, 290, 367, 427, 475, 619, 645, 718, 736, 780, 931, 982, 1014, 1122, 1151, 1283, 1505, 1530, 1633, 1666, 3290, 3567, 3674
Zero-point energy: 1.786 eV
Entropy at 298.15 K (vibrations below 60 cm^-1 counted as 60): 328.0 J/(mol K)
Rotational constants (GHz): 7.730, 1.336, 1.141